Conformers of CSc1cccc(S(=O)(=O)NCCN)c1 (computed, isolated molecules, atoms numbered as in the SMILES, hydrogens last, from a machine-learned potential, ±0.1 kcal/mol):

conformer	shape	ΔE (kcal/mol)
1	C1-S2-C3-C4 179°; C6-C7-S8-O9 -139°; C7-S8-N11-C12 -86°; S8-N11-C12-C13 -90°; N11-C12-C13-N14 -56°	0.00
2	C1-S2-C3-C4 -177°; C6-C7-S8-O9 176°; C7-S8-N11-C12 -82°; S8-N11-C12-C13 -173°; N11-C12-C13-N14 58°	0.09
3	C1-S2-C3-C4 2°; C6-C7-S8-O9 -39°; C7-S8-N11-C12 86°; S8-N11-C12-C13 89°; N11-C12-C13-N14 57°	0.59
4	C1-S2-C3-C4 -59°; C6-C7-S8-O9 163°; C7-S8-N11-C12 -85°; S8-N11-C12-C13 -175°; N11-C12-C13-N14 57°	1.67